**Computed proton affinities (isolated molecules, 298.15 K, ±0.5 kcal/mol)**

ONC1(F)CCCC1:

ion formed: atom | proton affinity (kcal/mol)
[OH2+]NC1(F)CCCC1: O | 182.8

CSCN(C)C(=O)CN:

CSCN(C)C(=[OH+])CN: O | 225.1
CSCN(C)C(=O)C[NH3+]: N | 225.0
C[SH+]CN(C)C(=O)CN: S | 205.6

NCc1csc(Br)n1:

[NH3+]Cc1csc(Br)n1: N | 220.8
NCc1csc(Br)[nH+]1: N | 220.8

Fc1nccc(S)n1:

Fc1nc(S)cc[nH+]1: N | 208.6
Fc1nccc(S)[nH+]1: N | 202.6
Fc1nccc([SH2+])n1: S | 172.0

C=CCC(C)CC#N:

C=CCC(C)CC#[NH+]: N | 193.6

NCC#CCS:

[NH3+]CC#CCS: N | 215.1
NCC#CC[SH2+]: S | 187.6

Oc1nnsn1:

Oc1nsn[nH+]1: N | 197.0
Oc1n[nH+]sn1: N | 187.6
Oc1nns[nH+]1: N | 187.6
[OH2+]c1nnsn1: O | 154.0